# Geometry, calculated (isolated molecules, Å, at the energy minimum)

## COCOC(=O)[C@H]1[C@@H](O)SC[C@@H]1[N+](=O)[O-], C7H11NO6S

26
COCOC(=O)[C@H]1[C@@H](O)SC[C@@H]1[N+](=O)[O-] C7H11NO6S
H -0.5040 1.6804 0.4100
O 0.1870 -0.1805 -1.2286
H -0.9376 0.6582 3.2386
H -2.0648 -1.4225 -3.1681
H -1.8973 -3.1013 -2.6053
O -1.6556 -1.1310 1.1969
H -0.1993 -0.0881 -3.1908
H -1.8979 -1.7714 -1.4290
C 1.1519 -0.4649 -0.3356
H -1.1497 2.3161 2.6315
C 0.8140 0.0823 1.0351
H 2.8080 0.5360 1.7840
H 0.7697 -0.7679 1.7159
H 1.3951 -0.8346 -2.7739
C -0.4723 0.8808 1.1413
S 1.1842 1.7791 3.0376
O -0.1779 -2.0429 -2.5714
C 0.3394 -0.7727 -2.5346
H 2.6523 2.6867 0.8159
N -1.6880 0.0463 0.8728
C 1.8833 1.0480 1.5232
O -2.6445 0.6145 0.3743
O 2.0842 1.9853 0.4900
O 2.1546 -1.0794 -0.5672
C -1.5925 -2.0753 -2.4300
C -0.5423 1.4187 2.5674

Rotational constants (GHz): 0.866, 0.409, 0.312

## COCOC(=O)[C@@H]1[C@@H](O)SC[C@H]1[N+](=O)[O-], C7H11NO6S

26
COCOC(=O)[C@@H]1[C@@H](O)SC[C@H]1[N+](=O)[O-] C7H11NO6S
O -2.9394 -1.0580 2.7893
H -1.6926 1.2855 0.2348
N -2.8920 -0.4406 1.7415
O 2.2266 -0.0541 -2.3950
C -1.0553 0.4028 0.3030
H -0.6490 -2.5585 0.3640
C 3.2740 0.3532 -1.5281
O 0.5069 1.0941 -1.3220
S 0.6302 -1.0579 1.7328
O -0.7213 -0.7386 -1.7907
H 0.8082 1.2289 1.0864
H -0.2763 0.8707 3.3094
C -0.0204 0.5987 1.4055
C -0.4181 0.1574 -1.0501
C -0.9003 -1.8981 1.1894
H 3.7180 1.2895 -1.8749
C 1.2453 0.8950 -2.5443
O -3.6472 0.4594 1.4172
H -2.4569 -1.1808 -0.1400
H -1.3322 -2.4641 2.0070
H 4.0200 -0.4336 -1.5515
O -0.7037 1.1662 2.5020
H 0.5697 0.5508 -3.3194
H 1.6539 1.8834 -2.7573
H 2.9130 0.4774 -0.5070
C -1.8609 -0.8288 0.6981

Rotational constants (GHz): 1.038, 0.350, 0.319

## O=C(O)N(Br)[C@H]1CO1, C3H4BrNO3

12
O=C(O)N(Br)[C@H]1CO1 C3H4BrNO3
C 0.0028 -0.4389 1.7904
H 0.1160 0.0795 2.7324
H 1.6037 0.7109 0.7644
H -0.9658 -0.8658 1.5745
N 0.3478 -0.2688 -0.6496
C 0.8515 -0.0637 0.6711
Br 1.6168 -0.8930 -1.8483
O -0.9167 0.3802 -2.4041
H -1.6897 0.9257 -2.5876
O -1.3847 1.1734 -0.3483
C -0.7044 0.5027 -1.0859
O 1.1226 -1.2422 1.3910

Rotational constants (GHz): 1.782, 1.323, 0.786

## CN(Cc1ccncc1)C(=O)CS(C)(=O)=O, C10H14N2O3S

30
CN(Cc1ccncc1)C(=O)CS(C)(=O)=O C10H14N2O3S
H 2.5897 1.1906 1.3012
H 2.8299 -0.5101 1.7476
C 0.7525 1.1352 -1.2827
C 0.7474 1.1367 -2.6756
C 2.1082 0.3070 1.7184
H -2.2893 -0.3564 1.1159
C -1.3879 -0.6998 0.6147
H -1.3489 -0.2739 -0.3864
H 0.3506 2.3072 -4.4299
O -2.7107 -2.6436 -0.4878
O -0.3358 -0.4252 2.7179
H 2.2406 -0.2729 -0.6966
C 0.3640 2.3018 -0.6379
H -2.8799 -2.7261 2.2712
C -0.1986 -0.3797 1.5027
N -0.0052 3.4184 -2.7370
C 1.1735 -0.1102 -0.5378
H 1.0288 0.2523 -3.2322
O -0.2832 -2.9550 -0.0751
H -1.9474 -4.1828 1.8190
C -0.0002 3.4057 -1.4044
C -1.9145 -3.1031 1.9471
H -1.1275 -2.8088 2.6349
S -1.5628 -2.4564 0.3474
H -0.3042 4.3243 -0.9194
H 0.3371 2.3595 0.4416
N 0.9650 -0.0498 0.8965
C 0.3655 2.2885 -3.3481
H 1.7642 0.5138 2.7254
H 0.6790 -0.9874 -0.9507

Rotational constants (GHz): 0.806, 0.295, 0.253

## CO[C@H]1CC[C@@H](Oc2ccccc2C(N)=O)[C@H]1C, C14H19NO3

37
CO[C@H]1CC[C@@H](Oc2ccccc2C(N)=O)[C@H]1C C14H19NO3
H 0.9441 -5.3264 1.2071
H -0.4994 4.1631 1.1651
C 0.3468 0.1428 -1.4229
C 1.6940 2.0897 -0.7312
C 0.2036 2.4319 -0.6993
O -0.3798 2.1840 0.5717
H -2.2336 0.6281 -2.4692
H -0.0314 1.7835 -2.6858
C -1.5896 -1.5773 2.0374
C -1.9053 1.3614 -1.7329
C -0.5762 -2.2813 1.1737
H 0.3361 -0.5112 -2.2969
H -1.1439 0.3151 1.2936
H 2.4899 0.3401 -1.7790
H 2.2000 2.3743 0.1889
H 0.0081 3.4728 -0.9803
H -0.7471 -3.9673 2.4390
C 0.0412 -1.7483 0.0293
H -2.3483 0.2065 2.5511
C -0.1085 3.2017 1.5103
C -0.3916 1.4517 -1.7063
N -1.6595 -0.2293 1.9655
C -0.2431 -3.5754 1.5674
H -0.6038 2.9231 2.4363
H 2.1653 2.6443 -1.5434
C 0.9864 -2.5001 -0.6689
H 2.0580 0.0147 -0.1124
H -2.3376 2.3255 -1.9995
C 1.3094 -3.7831 -0.2422
H 2.0467 -4.3506 -0.7929
O -0.3460 -0.5039 -0.3583
O -2.2848 -2.2190 2.8111
C 1.7638 0.5707 -1.0002
C 0.6946 -4.3293 0.8757
H 1.4752 -2.0932 -1.5403
H 0.9619 3.3054 1.7024
H -2.2958 1.0654 -0.7637

Rotational constants (GHz): 0.655, 0.320, 0.256

## C#CC[C@H](Nc1ccc(Cl)cc1)C(=O)O, C11H10ClNO2

25
C#CC[C@H](Nc1ccc(Cl)cc1)C(=O)O C11H10ClNO2
N -0.3820 -0.3784 0.8908
C -2.7229 1.9618 -0.9459
H 0.4660 1.6817 -0.7162
O -0.8328 2.5704 2.8473
C 1.7019 -0.6625 -0.3465
H -1.1629 -2.4596 -0.4993
C -1.5953 1.9918 -0.5219
C -1.1455 1.3840 2.2967
C 2.4630 -1.3884 -1.2568
C -0.1456 -2.1570 -0.7105
H 3.4795 -1.0938 -1.4723
H 2.1523 0.1884 0.1441
H -3.7128 1.9486 -1.3291
C -0.1415 0.9940 1.2335
C -0.2517 1.9828 0.0469
C 0.3861 -1.0374 -0.0579
C 0.6112 -2.8832 -1.6142
H -1.5364 2.7769 3.4753
O -2.1165 0.7465 2.5985
C 1.9175 -2.4943 -1.8868
H 0.8530 1.1077 1.6693
H 0.1918 -3.7454 -2.1110
H 0.0199 2.9817 0.3868
Cl 2.8639 -3.3959 -3.0247
H -1.3605 -0.6203 0.9039

Rotational constants (GHz): 1.320, 0.228, 0.222